# Electron affinities of radicals, computed (gas phase, 298.15 K, ±2 kJ/mol)

radical	anion	electron affinity (kJ/mol)
[C]#CCC(=O)Nc1cccc(C2CC2)c1	[C-]#CCC(=O)Nc1cccc(C2CC2)c1	354
C#CCC(=O)[N]c1cccc(C2CC2)c1	C#CCC(=O)[N-]c1cccc(C2CC2)c1	273
[C]#CCC(=O)Nc1cccc(C=C)c1	[C-]#CCC(=O)Nc1cccc(C=C)c1	359
C#C[CH]C(=O)Nc1cccc(C=C)c1	C#C[CH-]C(=O)Nc1cccc(C=C)c1	221
C#CCC(=O)[N]c1cccc(C=C)c1	C#CCC(=O)[N-]c1cccc(C=C)c1	281
[C]#CCC(=O)Nc1cccc(C=O)c1	[C-]#CCC(=O)Nc1cccc(C=O)c1	374
C#C[CH]C(=O)Nc1cccc(C=O)c1	C#C[CH-]C(=O)Nc1cccc(C=O)c1	240
C#CCC(=O)[N]c1cccc(C=O)c1	C#CCC(=O)[N-]c1cccc(C=O)c1	309
[C]#CCC(=O)Nc1cccc(CC)c1	[C-]#CCC(=O)Nc1cccc(CC)c1	354
C#C[CH]C(=O)Nc1cccc(CC)c1	C#C[CH-]C(=O)Nc1cccc(CC)c1	216
C#CCC(=O)[N]c1cccc(CC)c1	C#CCC(=O)[N-]c1cccc(CC)c1	271
[C]#CCC(=O)Nc1cccc(CO)c1	[C-]#CCC(=O)Nc1cccc(CO)c1	362
C#C[CH]C(=O)Nc1cccc(CO)c1	C#C[CH-]C(=O)Nc1cccc(CO)c1	227
C#CCC(=O)[N]c1cccc(CO)c1	C#CCC(=O)[N-]c1cccc(CO)c1	288
C#CCC(=O)Nc1cccc(C[O])c1	C#CCC(=O)Nc1cccc(C[O-])c1	226
[C]#CCC(=O)Nc1cccc(Cl)c1	[C-]#CCC(=O)Nc1cccc(Cl)c1	368
C#C[CH]C(=O)Nc1cccc(Cl)c1	C#C[CH-]C(=O)Nc1cccc(Cl)c1	233
C#CCC(=O)[N]c1cccc(Cl)c1	C#CCC(=O)[N-]c1cccc(Cl)c1	300
[C]#CCC(=O)Nc1cccc(NC(C)=O)c1	[C-]#CCC(=O)Nc1cccc(NC(C)=O)c1	364
C#CCC(=O)[N]c1cccc(NC(C)=O)c1	C#CCC(=O)[N-]c1cccc(NC(C)=O)c1	293
C#CCC(=O)Nc1cccc([N]C(C)=O)c1	C#CCC(=O)Nc1cccc([N-]C(C)=O)c1	271
C#CCC(=O)Nc1cccc(NC([CH2])=O)c1	C#CCC(=O)Nc1cccc(NC([CH2-])=O)c1	202
[C]#CCC(=O)Nc1cccc(OC)c1	[C-]#CCC(=O)Nc1cccc(OC)c1	357
C#C[CH]C(=O)Nc1cccc(OC)c1	C#C[CH-]C(=O)Nc1cccc(OC)c1	221
C#CCC(=O)[N]c1cccc(OC)c1	C#CCC(=O)[N-]c1cccc(OC)c1	277